Conformers of C1N[C@@H]2OCOC[C@@H]2CO1 (computed, gas phase, atoms numbered as in the SMILES, hydrogens last, ±0.004 eV)

conformer,shape,relative energy (eV)
1,O4 on C3 axial; C7 on C8 equatorial; N2 on C3 equatorial; C9 on C8 axial,0.000
2,differs in other angles,0.183